Conformers (computed, isolated molecules, atoms numbered as in the SMILES, hydrogens last, machine-learned potential, ±0.004 eV)

N#CCN([SiH3])C(=O)O

conformer	shape	ΔE (eV)
1	C2-C3-N4-Si5 -82°; C3-N4-C6-O7 3°; N4-C6-O8-H14 180°	0.000
2	C2-C3-N4-Si5 -95°; C3-N4-C6-O7 -177°; N4-C6-O8-H14 -179°	0.015

F[C@H](Cc1ccco1)[C@H]1CO1

conformer	shape	ΔE (eV)
1	F1-C2-C3-C4 175°; C2-C3-C4-C5 115°; F1-C2-C9-C10 -152°	0.000
2	F1-C2-C3-C4 176°; C2-C3-C4-C5 111°; F1-C2-C9-C10 -11°	0.004
3	F1-C2-C3-C4 176°; C2-C3-C4-C5 -91°; F1-C2-C9-C10 -150°	0.011
4	F1-C2-C3-C4 63°; C2-C3-C4-C5 -111°; F1-C2-C9-C10 -12°	0.034

CC[C@]1(C)C[C@H]2CCCO[C@H]2NCC[C@H]1S

conformer	shape	ΔE (eV)
1	C1-C2-C3-C4 54°; C14-C15-S16-H41 54°; C5 on C6 axial; N12 on C11 equatorial	0.000
2	C1-C2-C3-C4 56°; C14-C15-S16-H41 -167°; C5 on C6 axial; N12 on C11 equatorial	0.037
3	C1-C2-C3-C4 60°; C14-C15-S16-H41 -38°; C5 on C6 axial; N12 on C11 equatorial	0.040
4	C1-C2-C3-C4 -169°; C14-C15-S16-H41 54°; C5 on C6 axial; N12 on C11 equatorial	0.069
5	C1-C2-C3-C4 -169°; C14-C15-S16-H41 -63°; C5 on C6 axial; N12 on C11 equatorial	0.071

CC[C@]1(C)C[C@H]2CCCO[C@H]2NCC[C@@H]1S

conformer	shape	ΔE (eV)
1	C1-C2-C3-C4 54°; C14-C15-S16-H41 155°; C5 on C6 axial; N12 on C11 equatorial	0.000
2	C1-C2-C3-C4 53°; C14-C15-S16-H41 -61°; C5 on C6 axial; N12 on C11 equatorial	0.063
3	C1-C2-C3-C4 64°; C14-C15-S16-H41 -52°	0.094
4	C1-C2-C3-C4 64°; C14-C15-S16-H41 55°	0.119
5	C1-C2-C3-C4 53°; C14-C15-S16-H41 142°; C5 on C6 axial; N12 on C11 equatorial	0.157